**Computed effects of one substituent (isolated molecules, 298.15 K, from a machine-learned potential, ±0.02 eV)**

Bond dissociation enthalpy

| substituent | molecule | product | bond dissociation enthalpy (eV) |
| --- | --- | --- | --- |
| acetyl | CCCNS(=O)(=O)CC(C)=O | CCCN[S](=O)=O + [CH2]C(C)=O | 2.967 |
| hydroxymethyl | CCCNS(=O)(=O)CCO | CCCN[S](=O)=O + [CH2]CO | 3.307 |
| chloro | CCCNS(=O)(=O)CCl | CCCN[S](=O)=O + [CH2]Cl | 2.976 |
| ethynyl | C#CCS(=O)(=O)NCCC | C#C[CH2] + CCCN[S](=O)=O | 2.649 |
| methoxycarbonyl | CCCNS(=O)(=O)CC(=O)OC | CCCN[S](=O)=O + [CH2]C(=O)OC | 2.993 |
| methylsulfonyl | CCCNS(=O)(=O)CS(C)(=O)=O | CCCN[S](=O)=O + [CH2]S(C)(=O)=O | 3.286 |
| trifluoromethyl | CCCNS(=O)(=O)CC(F)(F)F | CCCN[S](=O)=O + [CH2]C(F)(F)F | 3.071 |
| amino | CCCNS(=O)(=O)CN | CCCN[S](=O)=O + [CH2]N | 2.982 |
| hydroxy | CCCNS(=O)(=O)CO | CCCN[S](=O)=O + [CH2]O | 3.084 |
| methyl | CCCNS(=O)(=O)CC | CCCN[S](=O)=O + [CH2]C | 3.238 |
| mercapto | CCCNS(=O)(=O)CS | CCCN[S](=O)=O + [CH2]S | 2.942 |
| methylthio | CCCNS(=O)(=O)CSC | CCCN[S](=O)=O + [CH2]SC | 2.917 |
| benzyl | CCCNS(=O)(=O)CCc1ccccc1 | CCCN[S](=O)=O + [CH2]Cc1ccccc1 | 3.369 |
| nitro | CCCNS(=O)(=O)C[N+](=O)[O-] | CCCN[S](=O)=O + [CH2][N+](=O)[O-] | 2.936 |
| H | CCCNS(C)(=O)=O | CCCN[S](=O)=O + [CH3] | 3.231 |
| bromo | CCCNS(=O)(=O)CBr | CCCN[S](=O)=O + [CH2]Br | 3.041 |
| vinyl | C=CCS(=O)(=O)NCCC | [CH2]C=C + CCCN[S](=O)=O | 2.614 |
| dimethylamino | CCCNS(=O)(=O)CN(C)C | CCCN[S](=O)=O + [CH2]N(C)C | 2.845 |
| acetoxy | CCCNS(=O)(=O)COC(C)=O | CCCN[S](=O)=O + [CH2]OC(C)=O | 3.047 |
| phenyl | CCCNS(=O)(=O)Cc1ccccc1 | CCCN[S](=O)=O + [CH2]c1ccccc1 | 2.770 |

| substituent | molecule | product | bond dissociation enthalpy (eV) |
| --- | --- | --- | --- |
| tert-butyl | CC(C)(C)c1ccnc(N)n1 | CC(C)(C)c1c[c]nc(N)n1 + [H] | 4.613 |
| hydroxymethyl | Nc1nccc(CO)n1 | Nc1n[c]cc(CO)n1 + [H] | 4.649 |
| ethynyl | C#Cc1ccnc(N)n1 | C#Cc1c[c]nc(N)n1 + [H] | 4.635 |
| vinyl | C=Cc1ccnc(N)n1 | C=Cc1c[c]nc(N)n1 + [H] | 4.622 |
| dihydroxyboryl | Nc1nccc(B(O)O)n1 | Nc1n[c]cc(B(O)O)n1 + [H] | 4.608 |
| hydroxy | Nc1nccc(O)n1 | Nc1n[c]cc(O)n1 + [H] | 4.670 |
| carbamoyl | NC(=O)c1ccnc(N)n1 | NC(=O)c1c[c]nc(N)n1 + [H] | 4.646 |
| H | Nc1ncccn1 | Nc1n[c]ccn1 + [H] | 4.615 |
| fluoro | Nc1nccc(F)n1 | Nc1n[c]cc(F)n1 + [H] | 4.677 |
| cyano | N#Cc1ccnc(N)n1 | N#Cc1c[c]nc(N)n1 + [H] | 4.649 |
| trifluoromethoxy | Nc1nccc(OC(F)(F)F)n1 | Nc1n[c]cc(OC(F)(F)F)n1 + [H] | 4.678 |
| amino | Nc1ccnc(N)n1 | Nc1c[c]nc(N)n1 + [H] | 4.642 |
| cyclopropyl | Nc1nccc(C2CC2)n1 | Nc1n[c]cc(C2CC2)n1 + [H] | 4.623 |
| methoxy | COc1ccnc(N)n1 | COc1c[c]nc(N)n1 + [H] | 4.669 |
| 2-hydroxyethyl | Nc1nccc(CCO)n1 | Nc1n[c]cc(CCO)n1 + [H] | 4.626 |

Hydrolysis of the C(=O)-O bond with O

| substituent | molecule | product | reaction enthalpy (eV) |
| --- | --- | --- | --- |
| acetyl | CC(=O)CNC(=O)OCN(C)C | CC(=O)CNC(=O)O + CN(C)CO | 0.149 |
| nitro | CN(C)COC(=O)NC[N+](=O)[O-] | CN(C)CO + O=C(O)NC[N+](=O)[O-] | 0.216 |
| phenyl | CN(C)COC(=O)NCc1ccccc1 | CN(C)CO + O=C(O)NCc1ccccc1 | 0.186 |
| ethyl | CCCNC(=O)OCN(C)C | CCCNC(=O)O + CN(C)CO | 0.174 |
| trifluoromethyl | CN(C)COC(=O)NCC(F)(F)F | CN(C)CO + O=C(O)NCC(F)(F)F | 0.197 |
| mercapto | CN(C)COC(=O)NCS | CN(C)CO + O=C(O)NCS | 0.163 |
| isopropyl | CC(C)CNC(=O)OCN(C)C | CC(C)CNC(=O)O + CN(C)CO | 0.140 |
| bromo | CN(C)COC(=O)NCBr | CN(C)CO + O=C(O)NCBr | 0.182 |
| cyano | CN(C)COC(=O)NCC#N | CN(C)CO + N#CCNC(=O)O | 0.208 |
| chloro | CN(C)COC(=O)NCCl | CN(C)CO + O=C(O)NCCl | 0.177 |
| carboxy | CN(C)COC(=O)NCC(=O)O | CN(C)CO + O=C(O)CNC(=O)O | 0.139 |
| vinyl | C=CCNC(=O)OCN(C)C | C=CCNC(=O)O + CN(C)CO | 0.192 |
| methylthio | CSCNC(=O)OCN(C)C | CN(C)CO + CSCNC(=O)O | 0.197 |
| tert-butyl | CN(C)COC(=O)NCC(C)(C)C | CC(C)(C)CNC(=O)O + CN(C)CO | 0.179 |
| ethynyl | C#CCNC(=O)OCN(C)C | C#CCNC(=O)O + CN(C)CO | 0.188 |
| acetamido | CC(=O)NCNC(=O)OCN(C)C | CC(=O)NCNC(=O)O + CN(C)CO | 0.160 |
| fluoro | CN(C)COC(=O)NCF | CN(C)CO + O=C(O)NCF | 0.170 |
| aminomethyl | CN(C)COC(=O)NCCN | CN(C)CO + NCCNC(=O)O | 0.111 |
| H | CNC(=O)OCN(C)C | CN(C)CO + CNC(=O)O | 0.173 |
| carbamoyl | CN(C)COC(=O)NCC(N)=O | CN(C)CO + NC(=O)CNC(=O)O | 0.202 |